Proton affinities (computed, isolated molecules, 298.15 K, machine-learned potential, ±2 kJ/mol)

CC(=O)NC1CCC(Cc2ccccc2)C1:

{"ion_formed": "CC(=[OH+])NC1CCC(Cc2ccccc2)C1", "atom": "O", "proton_affinity_kj_per_mol": 940.6}

CC(=O)NC1CCC(N(C)C)C1:

{"ion_formed": "CC(=O)NC1CCC([NH+](C)C)C1", "atom": "N", "proton_affinity_kj_per_mol": 991.4}
{"ion_formed": "CC(=[OH+])NC1CCC(N(C)C)C1", "atom": "O", "proton_affinity_kj_per_mol": 953.1}

CC(=O)NC1CCC(O)C1:

{"ion_formed": "CC(=[OH+])NC1CCC(O)C1", "atom": "O", "proton_affinity_kj_per_mol": 945.1}